## Bonds broken and formed, computed (isolated molecules, 298.15 K, bond dissociation enthalpies in kcal/mol, from a machine-learned potential, ±0.6 kcal/mol)

NC(=O)N=CC=Cc1ccco1 + ClCl -> Cl + NC(=O)N=CC=Cc1ccc(Cl)o1; broken H-C in NC(=O)N=CC=Cc1ccco1 119.9, Cl-Cl in ClCl 57.8; formed H-Cl in Cl 103.0, C-Cl in NC(=O)N=CC=Cc1ccc(Cl)o1 101.1; ΔH 177.7 - 204.1 = -26.4 kcal/mol